## Computed reaction energies (gas phase, 298.15 K, ±0.03 eV)

reaction: type, reaction enthalpy (eV)
N#CCc1cccnc1C(F)F + C (methane) -> C#N (hydrogen cyanide) + CCc1cccnc1C(F)F: exchange of groups with methane, 0.350